# Bond dissociation enthalpy by substituent, calculated (isolated molecules, 298.15 K, machine-learned potential, ±2 kJ/mol)

substituent	molecule	product	bond dissociation enthalpy (kJ/mol)
methyl	CC(=O)C1CC(=O)N(C)C1	CC(=O)[C]1CC(=O)N(C)C1 + [H]	368
ethyl	CCN1CC(C(C)=O)CC1=O	CCN1C[C](C(C)=O)CC1=O + [H]	368
cyclopropyl	CC(=O)C1CC(=O)N(C2CC2)C1	CC(=O)[C]1CC(=O)N(C2CC2)C1 + [H]	368
methoxycarbonyl	COC(=O)N1CC(C(C)=O)CC1=O	COC(=O)N1C[C](C(C)=O)CC1=O + [H]	371
acetyl	CC(=O)C1CC(=O)N(C(C)=O)C1	CC(=O)[C]1CC(=O)N(C(C)=O)C1 + [H]	371
cyano	CC(=O)C1CC(=O)N(C#N)C1	CC(=O)[C]1CC(=O)N(C#N)C1 + [H]	372
mercapto	CC(=O)C1CC(=O)N(S)C1	CC(=O)[C]1CC(=O)N(S)C1 + [H]	372
hydroxy	CC(=O)C1CC(=O)N(O)C1	CC(=O)[C]1CC(=O)N(O)C1 + [H]	373

substituent	molecule	product	bond dissociation enthalpy (kJ/mol)
carbamoyl	NC(=O)c1cccc(Cc2ccccc2)c1	NC(=O)c1[c]ccc(Cc2ccccc2)c1 + [H]	466
vinyl	C=Cc1cccc(Cc2ccccc2)c1	C=Cc1[c]ccc(Cc2ccccc2)c1 + [H]	470
methyl	Cc1cccc(Cc2ccccc2)c1	Cc1[c]ccc(Cc2ccccc2)c1 + [H]	472
H	benzylbenzene (c1ccc(Cc2ccccc2)cc1)	[c]1ccc(Cc2ccccc2)cc1 + [H]	472
cyanomethyl	N#CCc1cccc(Cc2ccccc2)c1	N#CCc1[c]ccc(Cc2ccccc2)c1 + [H]	473
bromo	Brc1cccc(Cc2ccccc2)c1	Brc1[c]ccc(Cc2ccccc2)c1 + [H]	478
trifluoromethyl	FC(F)(F)c1cccc(Cc2ccccc2)c1	FC(F)(F)c1[c]ccc(Cc2ccccc2)c1 + [H]	479
fluoro	Fc1cccc(Cc2ccccc2)c1	Fc1[c]ccc(Cc2ccccc2)c1 + [H]	483

substituent	molecule	product	bond dissociation enthalpy (kJ/mol)
methylthio	COCCCSC	[CH2]OC + [CH2]CSC	360
methylsulfinyl	COCCCS(C)=O	[CH2]OC + [CH2]CS(C)=O	360
mercapto	COCCCS	[CH2]OC + [CH2]CS	361
isopropyl	COCCCC(C)C	[CH2]OC + [CH2]CC(C)C	361
acetyl	COCCCC(C)=O	[CH2]OC + [CH2]CC(C)=O	366
methoxy	COCCCOC	[CH2]OC + [CH2]COC	367
acetoxy	COCCCOC(C)=O	[CH2]OC + [CH2]COC(C)=O	369
cyano	COCCCC#N	[CH2]OC + [CH2]CC#N	372